Enthalpies of isomers (calculated, isolated molecules, 298.15 K)

C9H22N4O2S (±1.1 kJ/mol)

| isomer | enthalpy above the lowest of these (kJ/mol) |
| --- | --- |
| CN(C)[C@]1(N)CCN[C@@H](S(C)(=O)=O)[C@@H]1CN | 12.7 |
| CN(C)[C@]1(N)CCN[C@@H](S(C)(=O)=O)[C@H]1CN | 8.0 |
| CN(C)[C@]1(N)CCN[C@H](S(C)(=O)=O)[C@@H]1CN | 0.7 |
| CN(C)[C@]1(N)CCN[C@H](S(C)(=O)=O)[C@H]1CN | 0.0 |

C13H20FN3O4 (±1.3 kJ/mol)

| isomer | enthalpy above the lowest of these (kJ/mol) |
| --- | --- |
| CCOCOc1cc(F)c([C@H](N)OC(C)C)c(/C=N/O)n1 | 8.0 |
| CCOCOc1cc(F)c([C@H](N)OC(C)C)c(/C=N\O)n1 | 0.0 |

C16H28N2O2S2 (±1.3 kJ/mol)

| isomer | enthalpy above the lowest of these (kJ/mol) |
| --- | --- |
| C1CC[C@H]2CC[C@H]3SCO[C@H]3CN[C@]2(O[C@@H]2CNCS2)CC1 | 10.2 |
| C1CC[C@H]2CC[C@H]3SCO[C@@H]3CN[C@]2(O[C@H]2CNCS2)CC1 | 8.1 |
| C1CC[C@H]2CC[C@@H]3SCO[C@H]3CN[C@]2(O[C@H]2CNCS2)CC1 | 0.3 |
| C1CC[C@H]2CC[C@H]3SCO[C@H]3CN[C@@]2(O[C@@H]2CNCS2)CC1 | 0.0 |

C6H4N2 (±1.5 kJ/mol)

| isomer | enthalpy above the lowest of these (kJ/mol) |
| --- | --- |
| N#CCC1=C[C@H]1C#N | 248.1 |
| C#Cc1cccnn1 | 245.0 |
| C#CCC(C#N)C#N | 209.6 |
| N#CCC#CCC#N | 193.9 |
| N#CC#CCCC#N | 174.4 |
| C#Cc1cnccn1 | 169.3 |
| C#Cc1ncccn1 | 157.4 |
| C#Cc1ccncn1 | 151.9 |
| C#Cc1cncnc1 | 148.1 |
| 2-cyanopyridine (N#Cc1ccccn1) | 3.6 |
| N#Cc1ccncc1 | 2.8 |
| 3-cyanopyridine (N#Cc1cccnc1) | 0.0 |

C6H14OS2Si (±1.9 kJ/mol)

| isomer | enthalpy above the lowest of these (kJ/mol) |
| --- | --- |
| C[Si](C)(C)COC(=S)CS | 85.5 |
| C[Si](C)(C)CC(=O)SCS | 0.0 |

C10H15N3O2 (±1 kJ/mol)

| isomer | enthalpy above the lowest of these (kJ/mol) |
| --- | --- |
| CN[C@H]1CC[C@@H](C(=O)c2ncco2)CN1 | 5.6 |
| CN[C@H]1CC[C@H](C(=O)c2ncco2)CN1 | 0.0 |

C9H14O3 (±0.9 kJ/mol)

| isomer | enthalpy above the lowest of these (kJ/mol) |
| --- | --- |
| C=C(C)CC(=O)C[C@H](O)[C@@H]1CO1 | 1.7 |
| C=C(C)CC(=O)C[C@H](O)[C@H]1CO1 | 0.0 |

C8H13F2NO (±0.9 kJ/mol)

| isomer | enthalpy above the lowest of these (kJ/mol) |
| --- | --- |
| C=CCC/N=C(/CC(F)F)OC | 19.1 |
| C=CCC/N=C(\CC(F)F)OC | 0.0 |